Enthalpies of isomers, calculated (gas phase, 298.15 K):

**C6H12NO3P (±0.9 kJ/mol)**

| isomer | ΔH relative to the lowest isomer listed (kJ/mol) |
| --- | --- |
| CP(C)/C=N/OC(=O)CCO | 0.0 |
| CP(C)/C=N\OC(=O)CCO | 1.7 |

**C16H25N3O3SSi (±1.4 kJ/mol)**

| isomer | ΔH relative to the lowest isomer listed (kJ/mol) |
| --- | --- |
| C[Si](C)(C)c1cccc(C(N)=O)c1S(=O)(=O)N[C@H]1C[C@H]2CCN[C@H]21 | 0.0 |
| C[Si](C)(C)c1cccc(C(N)=O)c1S(=O)(=O)N[C@H]1C[C@@H]2CCN[C@@H]21 | 7.8 |

**C6H11NO2 (±0.8 kJ/mol)**

| isomer | ΔH relative to the lowest isomer listed (kJ/mol) |
| --- | --- |
| CC(=O)C[C@H](N)[C@H]1CO1 | 0.0 |
| CC(=O)C[C@H](N)[C@@H]1CO1 | 4.5 |

**C7H6F3NO2S (±3 kJ/mol)**

| isomer | ΔH relative to the lowest isomer listed (kJ/mol) |
| --- | --- |
| NS(=O)(=O)c1ccccc1C(F)(F)F | 0.0 |
| Oc1ccc(SCOC(F)(F)F)nc1 | 6.5 |
| CS(=O)(=O)c1ccc(C(F)(F)F)cn1 | 27.8 |
| CS(=O)(=O)c1cc(C(F)(F)F)ccn1 | 28.9 |
| O/N=C(\Cc1cccs1)OC(F)(F)F | 150.4 |
| O=N[C@H](Cc1cccs1)OC(F)(F)F | 214.4 |

**C9H12O4S (±1 kJ/mol)**

| isomer | ΔH relative to the lowest isomer listed (kJ/mol) |
| --- | --- |
| COC(=O)C[C@H](O)[C@H](O)c1cccs1 | 0.0 |
| COC(=O)C[C@H](O)[C@@H](O)c1cccs1 | 4.7 |

**C13H22N6O2 (±1.3 kJ/mol)**

| isomer | ΔH relative to the lowest isomer listed (kJ/mol) |
| --- | --- |
| COCc1ccc2c(n1)NCCC[C@H]2NC/C(=N\O)NN | 0.0 |
| COCc1ccc2c(n1)NCCC[C@H]2NC/C(=N/O)NN | 13.6 |

**C8H11F3O (±0.9 kJ/mol)**

| isomer | ΔH relative to the lowest isomer listed (kJ/mol) |
| --- | --- |
| OCC[C@H]1C[C@@H]1/C=C/C(F)(F)F | 0.0 |
| OCC[C@H]1C[C@H]1/C=C/C(F)(F)F | 2.7 |
| OCC[C@H]1C[C@@H]1/C=C\C(F)(F)F | 7.6 |
| OCC[C@H]1C[C@H]1/C=C\C(F)(F)F | 10.0 |

**C18H24BrNO3 (±1.4 kJ/mol)**

| isomer | ΔH relative to the lowest isomer listed (kJ/mol) |
| --- | --- |
| N[C@H]1COO[C@H]2[C@H](C1)C[C@H](/C(=C/c1ccccc1)CO)C[C@@H]2Br | 0.0 |
| N[C@H]1COO[C@H]2[C@H](C1)C[C@H](/C(=C\c1ccccc1)CO)C[C@@H]2Br | 0.3 |
| N[C@H]1COO[C@H]2[C@H](C1)C[C@@H](/C(=C/c1ccccc1)CO)C[C@@H]2Br | 9.0 |
| N[C@H]1COO[C@H]2[C@H](C1)C[C@@H](/C(=C\c1ccccc1)CO)C[C@H]2Br | 24.8 |